A distorted molecule, calculated positions (Å) and forces (eV/Å, ±0.009). Atoms in the order of the SMILES, hydrogens last

# C=C(C)CN(C)/C=C\O

Energy above the relaxed shape: 4.962 eV

atom x y z Fx Fy Fz
C1 1.140 -0.098 2.537 0.662 9.293 4.185
C2 0.181 0.210 1.791 -6.417 1.209 -7.966
C3 -0.468 1.565 1.342 -0.808 2.279 5.715
C4 -0.438 -0.838 0.742 -1.493 -0.087 2.795
N5 -0.430 -0.486 -0.604 -0.513 0.248 -4.089
C6 -1.003 -1.603 -1.519 -2.642 -1.255 8.846
C7 0.822 -0.179 -1.137 3.286 -0.323 0.321
C8 1.105 0.949 -1.823 0.395 -1.669 -1.134
O9 0.185 1.771 -2.297 -5.216 -0.265 3.018
H10 1.433 -0.990 2.587 2.947 -6.847 0.956
H11 1.404 0.876 3.207 0.281 -2.935 -1.174
H12 -1.678 1.589 1.425 2.991 -0.393 -0.561
H13 -0.171 2.415 2.378 -0.762 -2.200 -3.130
H14 -0.081 2.063 0.449 -0.092 -0.522 0.163
H15 0.095 -1.745 0.850 0.628 -1.480 0.511
H16 -1.554 -1.042 0.888 1.411 0.202 0.806
H17 -1.040 -1.244 -2.410 -0.164 1.901 -5.660
H18 -2.123 -1.788 -1.057 2.498 0.415 -1.450
H19 -0.501 -2.567 -1.374 0.311 0.376 -0.268
H20 1.702 -0.893 -0.975 -1.221 0.904 0.036
H21 2.043 1.103 -2.368 -0.038 -0.149 0.748
H22 -0.811 1.397 -1.627 3.956 1.297 -2.670